Calculated isomers (isolated molecules, 298.15 K):

C6H8N2O3S2 (±0.6 kcal/mol):

isomer: ΔH relative to the lowest isomer listed (kcal/mol)
- CC(=O)Nc1nc(S(C)(=O)=O)cs1: 0.0
- CS(=O)(=O)NC(=S)Nc1ccco1: 19.9

C9H16S (±0.2 kcal/mol):

- S[C@H]1CCC[C@H]2CCC[C@@H]21: 0.0
- S[C@H]1CCC[C@@H]2CCC[C@@H]21: 0.9
- S[C@H]1CCC[C@H]2CCC[C@H]21: 1.0
- S[C@H]1CCC[C@@H]2CCC[C@H]21: 1.6

C9H17NO3S (±0.2 kcal/mol):

- CN(C)[C@H]1C[C@H](S(C)(=O)=O)CCC1=O: 0.0
- CN(C)[C@H]1C[C@@H](S(C)(=O)=O)CCC1=O: 2.0

C6H10N2O5S (±0.6 kcal/mol):

- CC(=O)N/C=N\OC(=O)CS(C)(=O)=O: 0.0
- CS(=O)(=O)N1CC[C@H]([N+](=O)[O-])CC1=O: 34.8
- NC[C@]1([N+](=O)[O-])CCO[C@@H]1SC(=O)O: 36.5
- CS(=O)(=O)[C@H]1CCN([N+](=O)[O-])C(=O)C1: 56.5

C8H15NO (±0.2 kcal/mol):

- C=CC/C(CCOC)=N\C: 0.0
- C=CC/C(CCOC)=N/C: 0.6

C11H19NO3S (±0.3 kcal/mol):

- O=C(O[C@H]1CCCCS1)[C@@H]1CCOCNC1: 0.0
- O=C(O[C@H]1CCCCS1)[C@H]1CCOCNC1: 0.4